# Isomers (computed, isolated molecules, 298.15 K)

## C11H14N6 (±1.1 kJ/mol)

| isomer | relative enthalpy (kJ/mol) |
| --- | --- |
| C(=C/n1ccnn1)/c1n[nH]c2c1NCCCC2 | 2 |
| C(=C\n1ccnn1)/c1n[nH]c2c1NCCCC2 | 0 |

## C8H13NO2 (±2 kJ/mol)

| isomer | relative enthalpy (kJ/mol) |
| --- | --- |
| C=CC/C(CC(=O)OC)=N\C | 166 |
| NC(=O)[C@@H](C=O)CC1CCC1 | 111 |
| CC(=O)C/C=C\CNC(C)=O | 73 |
| NC(=O)[C@@]12CCC[C@@H]1CCO2 | 11 |
| CC(=O)NC1CCC(=O)CC1 | 0 |

## C10H9F3O (±1 kJ/mol)

| isomer | relative enthalpy (kJ/mol) |
| --- | --- |
| Fc1ccc(/C=C\OCC(F)F)cc1 | 1 |
| Fc1ccc(/C=C/OCC(F)F)cc1 | 0 |

## C10H15OP (±0.9 kJ/mol)

| isomer | relative enthalpy (kJ/mol) |
| --- | --- |
| C#CCC(=C)CO/C=C\P(C)C | 7 |
| C#CCC(=C)CO/C=C/P(C)C | 0 |

## C10H12O2 (±0.9 kJ/mol)

| isomer | relative enthalpy (kJ/mol) |
| --- | --- |
| C#C[C@@H]1C[C@H](C(C)=O)CCC1=O | 2 |
| C#C[C@@H]1C[C@@H](C(C)=O)CCC1=O | 0 |

## C7H13NO3 (±0.9 kJ/mol)

| isomer | relative enthalpy (kJ/mol) |
| --- | --- |
| CC(C)(C)C/C(O)=C\[N+](=O)[O-] | 40 |
| CC(C)(C)C/C(O)=C/[N+](=O)[O-] | 0 |